Calculated isomers (gas phase, 298.15 K):

**C13H8FNO (±0.7 kcal/mol)**

isomer: ΔH relative to the lowest isomer listed (kcal/mol)
- C#Cc1nccc2c(C(C)=O)cc(F)cc12: 22.0
- N#Cc1ccc(Oc2ccccc2)c(F)c1: 0.0

**C7H15FOSi (±0.2 kcal/mol)**

- C[Si](C)(C)[C@H](O)/C=C/CF: 0.0
- C[Si](C)(C)[C@H](O)/C=C\CF: 1.7

**C3H7P (±0.2 kcal/mol)**

- C=CCP: 2.4
- C/C=C/P: 1.3
- C=C[P@H]C: 0.0

**C10H13N3O2 (±0.7 kcal/mol)**

- C/N=C(/CN)Cc1ccc([N+](=O)[O-])cc1: 95.7
- NC(=O)CN(C=O)Cc1ccc(N)cc1: 0.0
- CC(=O)NCN(C=O)Cc1ccncc1: 9.1

**C10H13N3O (±0.6 kcal/mol)**

- N#Cc1ccc(C[C@](N)(O)CN)cc1: 21.4
- N#C[C@H](c1ncco1)[C@@H]1CCCCN1: 40.5
- O=C(Nc1ccncc1)NC1CCC1: 29.3
- CN(C)c1ccc2nc(CO)[nH]c2c1: 28.3
- Oc1cccc(/C=C/N2CCCN2)n1: 54.4
- CC(=O)N[C@H]1CCNc2ncccc21: 5.5
- O=C(Nc1ccccc1)NC1CNC1: 34.1
- CC(=O)Nc1ncc2c(n1)CCCC2: 0.0
- NCN1c2cccnc2CC[C@H]1C=O: 34.6
- CN(C)c1nc2ccc(CO)cc2[nH]1: 24.1
- O=C(Nc1ccccn1)NC1CCC1: 20.7
- c1nnc2c(n1)CC[C@H]1OCCC[C@@H]21: 46.1

**C7H9F3OS (±0.2 kcal/mol)**

- C=C[C@H](S/C=C/OC)C(F)(F)F: 0.0
- C=C[C@H](S/C=C\OC)C(F)(F)F: 2.2

**C6H9N3S (±0.5 kcal/mol)**

- CC(C)c1nnncc1S: 28.7
- CSCCc1cncnn1: 17.6
- CNc1nsc2c1NCC2: 2.9
- C=Cc1nsc(N(C)C)n1: 0.0
- c1[nH]nc2c1NCSCC2: 4.8

**C13H21ClFN3O4S (±0.3 kcal/mol)**

- C[C@H](CO)CN(/C(Cl)=N/O)[C@]1(S(N)(=O)=O)CCC[C@H](C#CF)C1: 0.0
- C[C@H](CO)CN(/C(Cl)=N/O)[C@@]1(S(N)(=O)=O)CCC[C@@H](C#CF)C1: 0.1
- C[C@H](CO)CN(/C(Cl)=N\O)[C@]1(S(N)(=O)=O)CCC[C@H](C#CF)C1: 2.3